## Computed conformers of COC(=O)[C@@H]1C[C@H](OC(C)=O)CC[C@H]1Cl (gas phase, atoms numbered as in the SMILES, hydrogens last, machine-learned potential, ±0.4 kJ/mol)

conformer  shape                                                                                                                                     energy above the lowest (kJ/mol)
1          C1-O2-C3-O4 0°; O2-C3-C5-C6 -108°; C6-C7-O8-C9 80°; C7-O8-C9-C10 -178°; C3 on C5 equatorial; O8 on C7 equatorial; Cl15 on C14 equatorial  0.00
2          C1-O2-C3-O4 1°; O2-C3-C5-C6 -109°; C6-C7-O8-C9 81°; C7-O8-C9-C10 -180°; C3 on C5 equatorial; O8 on C7 equatorial; Cl15 on C14 equatorial  0.01
3          C1-O2-C3-O4 1°; O2-C3-C5-C6 -107°; C6-C7-O8-C9 157°; C7-O8-C9-C10 179°; C3 on C5 equatorial; O8 on C7 equatorial; Cl15 on C14 equatorial  0.29
4          C1-O2-C3-O4 -2°; O2-C3-C5-C6 77°; C6-C7-O8-C9 158°; C7-O8-C9-C10 180°; C3 on C5 equatorial; O8 on C7 equatorial; Cl15 on C14 equatorial   3.14
5          C1-O2-C3-O4 -2°; O2-C3-C5-C6 74°; C6-C7-O8-C9 81°; C7-O8-C9-C10 180°; C3 on C5 equatorial; O8 on C7 equatorial; Cl15 on C14 equatorial    3.74